Reaction enthalpies from bond strengths, calculated (isolated molecules, 298.15 K, bond dissociation enthalpies in kJ/mol, from a machine-learned potential, ±2 kJ/mol)

CS(=O)(=O)CCCCCC(F)(F)F + ClCl → Cl + CS(=O)(=O)CCCCC(Cl)C(F)(F)F
Broken: H-C in CS(=O)(=O)CCCCCC(F)(F)F 427, Cl-Cl in ClCl 242
Formed: H-Cl in Cl 431, C-Cl in CS(=O)(=O)CCCCC(Cl)C(F)(F)F 345
ΔH = 669 - 776 = -107 kJ/mol

CSc1cccc([N+](=O)[O-])n1 + Cl → O=[N+]([O-])c1cccc(Cl)n1 + CS
Broken: C-S in CSc1cccc([N+](=O)[O-])n1 363, Cl-H in Cl 431
Formed: C-Cl in O=[N+]([O-])c1cccc(Cl)n1 389, S-H in CS 360
ΔH = 794 - 749 = 45 kJ/mol

C#CCNC(=O)NCC(=O)O + [H][H] → NCC(=O)O + C#CCNC=O
Broken: N-C in C#CCNC(=O)NCC(=O)O 396, H-H in [H][H] 435
Formed: N-H in NCC(=O)O 422, C-H in C#CCNC=O 395
ΔH = 831 - 817 = 14 kJ/mol

CC(C)(C)c1ccc(C(=O)O)o1 + C → CC(C)(C)C + O=C(O)c1ccco1
Broken: C-C in CC(C)(C)c1ccc(C(=O)O)o1 463, C-H in C 438
Formed: C-C in CC(C)(C)C 366, C-H in O=C(O)c1ccco1 502
ΔH = 901 - 868 = 33 kJ/mol

O=C(CCO)c1cccc(Cc2ccccc2)c1 + OO → OCCO + O=C(O)c1cccc(Cc2ccccc2)c1
Broken: C-C in O=C(CCO)c1cccc(Cc2ccccc2)c1 364, O-O in OO 210
Formed: C-O in OCCO 400, C-O in O=C(O)c1cccc(Cc2ccccc2)c1 458
ΔH = 574 - 858 = -284 kJ/mol